Relaxed molecules: calculated positions (Å); atoms in the order of the SMILES, hydrogens last

# C/N=C(\C)CCl

Double bond: N2=C3

atom x y z
C1 0.155 -0.771 -1.868
N2 -0.572 -0.877 -0.613
C3 -0.221 -0.107 0.338
C4 0.881 0.917 0.281
C5 -0.969 -0.253 1.628
Cl6 -1.723 1.305 2.093
H7 -0.369 -1.340 -2.628
H8 0.249 0.264 -2.207
H9 1.161 -1.185 -1.766
H10 1.780 0.489 -0.160
H11 1.113 1.299 1.272
H12 0.579 1.763 -0.338
H13 -1.759 -0.986 1.519
H14 -0.304 -0.520 2.447

# CP(C)C[C@@H](CO)c1ccc(N)cc1

Aromatic bonds: C8:C9, C8:C14, C9:C10, C10:C11, C11:C13, C13:C14

atom x y z
C1 -3.449 -0.441 1.915
P2 -2.124 -0.546 0.644
C3 -2.987 0.325 -0.726
C4 -1.065 0.839 1.258
C5 -0.011 1.308 0.251
C6 0.859 2.394 0.882
O7 1.780 2.953 -0.033
C8 0.850 0.186 -0.278
C9 1.547 -0.665 0.584
C10 2.346 -1.689 0.098
C11 2.475 -1.898 -1.277
N12 3.319 -2.897 -1.767
C13 1.796 -1.046 -2.146
C14 0.999 -0.021 -1.647
H15 -3.053 -0.757 2.882
H16 -3.848 0.570 2.010
H17 -4.259 -1.119 1.650
H18 -3.831 -0.282 -1.052
H19 -2.316 0.443 -1.575
H20 -3.356 1.306 -0.419
H21 -1.701 1.685 1.539
H22 -0.577 0.487 2.172
H23 -0.519 1.766 -0.602
H24 1.377 1.980 1.756
H25 0.235 3.219 1.223
H26 2.293 2.228 -0.403
H27 1.458 -0.539 1.656
H28 2.873 -2.337 0.787
H29 3.078 -3.223 -2.689
H30 3.449 -3.670 -1.135
H31 1.890 -1.185 -3.216
H32 0.475 0.627 -2.339

# C[S@@](=O)[C@H]1C=C[C@@H](OC(F)(F)F)C=C1

Double bonds: S2=O3, C5=C6, C13=C14

atom x y z
C1 2.155 1.405 0.533
S2 1.507 1.420 2.205
O3 1.099 2.813 2.496
C4 -0.062 0.488 1.880
C5 -0.874 1.185 0.850
C6 -1.279 0.590 -0.272
C7 -0.974 -0.836 -0.592
O8 -0.201 -0.860 -1.836
C9 -0.806 -1.455 -2.867
F10 -1.976 -0.879 -3.180
F11 -1.076 -2.747 -2.630
F12 -0.014 -1.384 -3.920
C13 -0.160 -1.531 0.447
C14 0.247 -0.934 1.567
H15 2.291 0.377 0.201
H16 1.471 1.939 -0.121
H17 3.114 1.916 0.580
H18 -0.537 0.571 2.862
H19 -1.104 2.226 1.039
H20 -1.853 1.135 -1.011
H21 -1.897 -1.389 -0.772
H22 0.089 -2.565 0.250
H23 0.832 -1.486 2.292

# C=CCC(=O)C[C@@H](O)CCO

Double bonds: C1=C2, C4=O5

atom x y z
C1 -1.935 1.477 -2.957
C2 -1.970 1.974 -1.722
C3 -2.315 1.169 -0.501
C4 -1.082 1.053 0.371
O5 -0.847 1.873 1.237
C6 -0.156 -0.103 0.082
C7 1.217 0.053 0.723
O8 1.099 0.125 2.140
C9 2.159 -1.094 0.389
C10 1.749 -2.442 0.963
O11 1.900 -2.514 2.366
H12 -2.184 0.442 -3.154
H13 -1.667 2.095 -3.801
H14 -1.719 3.014 -1.549
H15 -2.660 0.177 -0.796
H16 -3.089 1.669 0.081
H17 -0.070 -0.212 -1.001
H18 -0.651 -1.006 0.451
H19 1.657 0.985 0.352
H20 0.530 0.881 2.323
H21 3.152 -0.848 0.767
H22 2.230 -1.172 -0.699
H23 2.387 -3.219 0.545
H24 0.720 -2.685 0.672
H25 1.544 -1.693 2.722

# CS(=O)(=O)[C@@H](c1ccccc1)C1CC1

Double bonds: S2=O3, S2=O4
Aromatic bonds: C6:C7, C6:C11, C7:C8, C8:C9, C9:C10, C10:C11

atom x y z
C1 0.123 0.070 -2.829
S2 -1.236 0.346 -1.734
O3 -1.375 1.764 -1.547
O4 -2.348 -0.422 -2.215
C5 -0.704 -0.378 -0.167
C6 0.692 0.043 0.205
C7 1.712 -0.906 0.243
C8 3.008 -0.542 0.594
C9 3.296 0.781 0.905
C10 2.284 1.735 0.865
C11 0.988 1.371 0.519
C12 -1.742 -0.027 0.869
C13 -1.961 -0.990 2.002
C14 -3.012 -0.822 0.940
H15 0.322 -0.996 -2.890
H16 -0.210 0.447 -3.793
H17 0.993 0.617 -2.480
H18 -0.727 -1.455 -0.351
H19 1.488 -1.938 0.002
H20 3.787 -1.292 0.624
H21 4.302 1.068 1.176
H22 2.503 2.766 1.105
H23 0.209 2.119 0.472
H24 -1.809 1.027 1.098
H25 -2.148 -0.576 2.979
H26 -1.381 -1.901 1.997
H27 -3.137 -1.613 0.216
H28 -3.916 -0.292 1.194

# Cc1ccc(CCCC#N)cc1

Triple bond: C9#N10
Aromatic bonds: C2:C3, C2:C12, C3:C4, C4:C5, C5:C11, C11:C12

atom x y z
C1 3.597 -0.631 1.359
C2 2.140 -0.394 1.079
C3 1.668 0.871 0.738
C4 0.315 1.093 0.499
C5 -0.606 0.053 0.596
C6 -2.062 0.266 0.276
C7 -2.446 -0.311 -1.088
C8 -1.639 0.292 -2.242
C9 -1.804 1.744 -2.316
N10 -1.946 2.891 -2.340
C11 -0.136 -1.214 0.941
C12 1.215 -1.434 1.179
H13 3.810 -0.530 2.424
H14 3.897 -1.633 1.057
H15 4.220 0.087 0.829
H16 2.367 1.693 0.652
H17 -0.027 2.084 0.228
H18 -2.287 1.334 0.290
H19 -2.683 -0.204 1.039
H20 -2.275 -1.387 -1.093
H21 -3.510 -0.148 -1.269
H22 -1.950 -0.139 -3.193
H23 -0.578 0.082 -2.112
H24 -0.834 -2.038 1.025
H25 1.556 -2.427 1.443

# CC[C@@H]1NC(=O)[C@@H]1N(C)C

Double bond: C5=O6

atom x y z
C1 0.205 3.087 -0.455
C2 -0.090 1.710 0.125
C3 0.888 0.671 -0.383
N4 0.804 0.435 -1.831
C5 0.355 -0.848 -1.747
O6 0.009 -1.647 -2.578
C7 0.514 -0.838 -0.210
N8 -0.648 -1.160 0.578
C9 -0.316 -1.107 1.993
C10 -1.146 -2.490 0.246
H11 1.219 3.409 -0.210
H12 -0.486 3.831 -0.062
H13 0.104 3.089 -1.540
H14 -1.101 1.392 -0.124
H15 -0.026 1.755 1.213
H16 1.906 0.905 -0.061
H17 0.946 1.031 -2.628
H18 1.394 -1.438 0.076
H19 0.452 -1.851 2.260
H20 0.057 -0.121 2.260
H21 -1.209 -1.309 2.582
H22 -2.042 -2.683 0.831
H23 -1.386 -2.548 -0.811
H24 -0.407 -3.273 0.478

# CCC(=C=O)CO

Double bonds: C3=C4, C4=O5

atom x y z
C1 -1.540 1.370 -0.310
C2 -0.868 0.019 -0.495
C3 0.553 -0.031 0.012
C4 1.141 1.036 0.512
O5 1.675 1.975 0.950
C6 1.324 -1.319 -0.030
O7 0.759 -2.322 0.803
H8 -1.582 1.643 0.745
H9 -1.002 2.154 -0.841
H10 -2.560 1.348 -0.690
H11 -1.438 -0.758 0.018
H12 -0.862 -0.251 -1.554
H13 2.373 -1.148 0.219
H14 1.283 -1.735 -1.037
H15 0.743 -1.979 1.699